# Bonds broken and formed, computed (isolated molecules, 298.15 K, bond dissociation enthalpies in kJ/mol, ±2 kJ/mol)

CC(C)c1cc(C2CC2)ccn1 + CCl (chloromethane) -> C (methane) + CC(C)c1cc(C2CC2)c(Cl)cn1
Broken: H-C in CC(C)c1cc(C2CC2)ccn1 472.7, C-Cl in CCl (chloromethane) 349.7
Formed: H-C in C (methane) 438.0, C-Cl in CC(C)c1cc(C2CC2)c(Cl)cn1 400.8
ΔH = 822.4 - 838.8 = -16.4 kJ/mol

CC(C)c1cc(N(C)C)ccn1 + CCl (chloromethane) -> C (methane) + CC(C)c1cc(N(C)C)c(Cl)cn1
Broken: H-C in CC(C)c1cc(N(C)C)ccn1 470.1, C-Cl in CCl (chloromethane) 349.7
Formed: H-C in C (methane) 438.0, C-Cl in CC(C)c1cc(N(C)C)c(Cl)cn1 388.1
ΔH = 819.8 - 826.1 = -6.3 kJ/mol